# Geometry and vibrations of COC/C=C(\O)CCN, C6H13NO2, calculated (isolated molecules, Å, at the energy minimum)

Vibrational wavenumbers, cm⁻¹: 34, 66, 89, 112, 165, 174, 254, 264, 302, 342, 402, 430, 514, 610, 696, 739, 773, 840, 862, 878, 917, 940, 994, 1032, 1077, 1112, 1131, 1156, 1186, 1193, 1225, 1253, 1320, 1351, 1372, 1386, 1394, 1402, 1444, 1474, 1482, 1497, 1503, 1506, 1519, 1664, 1731, 3014, 3019, 3031, 3061, 3073, 3081, 3088, 3115, 3149, 3200, 3494, 3578, 3619
Zero-point energy: 510 kJ/mol
Entropy at 298.15 K (vibrations below 60 cm^-1 counted as 60): 425.1 J/(mol K)
Rotational constants (GHz): 3.647, 0.792, 0.755

22
COC/C=C(\O)CCN C6H13NO2
C 2.8310 0.7430 1.1973
O 1.8437 -0.0682 1.8103
C 1.4799 -1.1822 0.9947
C 0.6621 -0.7989 -0.2065
C -0.2191 0.2113 -0.2153
O -0.4458 1.0128 0.8608
C -1.0714 0.5901 -1.3808
C -2.5672 0.5198 -1.0515
N -3.0626 -0.7918 -0.6569
H 2.4796 1.1420 0.2436
H 3.7442 0.1670 1.0299
H 3.0395 1.5604 1.8805
H 2.3848 -1.7119 0.6827
H 0.9228 -1.8428 1.6606
H 0.7819 -1.3765 -1.1114
H 0.2239 0.7954 1.5295
H -0.8425 -0.0695 -2.2187
H -0.8244 1.6126 -1.6791
H -3.1323 0.8489 -1.9235
H -2.7861 1.2185 -0.2459
H -2.8604 -1.4742 -1.3765
H -2.5814 -1.1059 0.1763